Conformers, calculated (gas phase, atoms numbered as in the SMILES, hydrogens last, ±0.4 kJ/mol)

**O=C[C@]12CCC[C@H](S)[C@H]1CCC2**

{"conformer": "1", "shape": "O1-C2-C3-C4 -120°; C6-C7-S8-H21 -59°; C2 on C3 equatorial; C12 on C3 axial; S8 on C7 equatorial; C10 on C9 equatorial", "energy_above_the_lowest_kj_per_mol": 0.0}
{"conformer": "2", "shape": "O1-C2-C3-C4 -7°; C6-C7-S8-H21 -54°; C2 on C3 axial; C12 on C3 equatorial; S8 on C7 axial; C10 on C9 axial", "energy_above_the_lowest_kj_per_mol": 1.1}
{"conformer": "3", "shape": "O1-C2-C3-C4 -120°; C6-C7-S8-H21 55°; C2 on C3 equatorial; C12 on C3 axial; S8 on C7 equatorial; C10 on C9 equatorial", "energy_above_the_lowest_kj_per_mol": 1.4}
{"conformer": "4", "shape": "O1-C2-C3-C4 115°; C6-C7-S8-H21 58°; C2 on C3 equatorial; C12 on C3 axial; S8 on C7 equatorial; C10 on C9 equatorial", "energy_above_the_lowest_kj_per_mol": 5.0}
{"conformer": "5", "shape": "O1-C2-C3-C4 19°; C6-C7-S8-H21 -60°; C2 on C3 equatorial; C12 on C3 axial; S8 on C7 equatorial; C10 on C9 equatorial", "energy_above_the_lowest_kj_per_mol": 7.8}

**O=C[C@]12CCC[C@@H](S)[C@H]1CCC2**

{"conformer": "1", "shape": "O1-C2-C3-C4 -4°; C6-C7-S8-H21 61°; C2 on C3 axial; C12 on C3 equatorial; S8 on C7 equatorial; C10 on C9 axial", "energy_above_the_lowest_kj_per_mol": 0.0}
{"conformer": "2", "shape": "O1-C2-C3-C4 -6°; C6-C7-S8-H21 -61°; C2 on C3 axial; C12 on C3 equatorial; S8 on C7 equatorial; C10 on C9 axial", "energy_above_the_lowest_kj_per_mol": 1.1}
{"conformer": "3", "shape": "O1-C2-C3-C4 -6°; C6-C7-S8-H21 -178°; C2 on C3 axial; C12 on C3 equatorial; S8 on C7 equatorial; C10 on C9 axial", "energy_above_the_lowest_kj_per_mol": 1.9}
{"conformer": "4", "shape": "O1-C2-C3-C4 -87°; C6-C7-S8-H21 61°; C2 on C3 axial; C12 on C3 equatorial; S8 on C7 equatorial; C10 on C9 axial", "energy_above_the_lowest_kj_per_mol": 15.1}
{"conformer": "5", "shape": "O1-C2-C3-C4 -84°; C6-C7-S8-H21 -64°; C2 on C3 axial; C12 on C3 equatorial; S8 on C7 equatorial; C10 on C9 axial", "energy_above_the_lowest_kj_per_mol": 15.9}

**O=C[C@@]12CCC[C@H](S)[C@H]1CCC2**

{"conformer": "1", "shape": "O1-C2-C3-C4 -128°; C6-C7-S8-H21 175°; C2 on C3 axial; C12 on C3 equatorial; S8 on C7 equatorial; C10 on C9 equatorial", "energy_above_the_lowest_kj_per_mol": 0.0}
{"conformer": "2", "shape": "O1-C2-C3-C4 -126°; C6-C7-S8-H21 56°; C2 on C3 axial; C12 on C3 equatorial; S8 on C7 equatorial; C10 on C9 equatorial", "energy_above_the_lowest_kj_per_mol": 1.7}
{"conformer": "3", "shape": "O1-C2-C3-C4 13°; C6-C7-S8-H21 -59°; C2 on C3 axial; C12 on C3 equatorial; S8 on C7 equatorial; C10 on C9 equatorial", "energy_above_the_lowest_kj_per_mol": 4.2}
{"conformer": "4", "shape": "O1-C2-C3-C4 15°; C6-C7-S8-H21 53°; C2 on C3 axial; C12 on C3 equatorial; S8 on C7 equatorial; C10 on C9 equatorial", "energy_above_the_lowest_kj_per_mol": 4.4}
{"conformer": "5", "shape": "O1-C2-C3-C4 79°; C6-C7-S8-H21 -61°; C2 on C3 axial; C12 on C3 equatorial; S8 on C7 equatorial; C10 on C9 equatorial", "energy_above_the_lowest_kj_per_mol": 8.7}